Bond lengths and angles (calculated, gas phase, atoms numbered as in the SMILES, hydrogens last):

COC(=O)/C=C/C=C\C=C\[SiH3]:

| bond | length (Å) |
| --- | --- |
| C1-O2 | 1.431 |
| O2-C3 | 1.345 |
| C3=O4 | 1.207 |
| C3-C5 | 1.474 |
| C5=C6 | 1.343 |
| C6-C7 | 1.445 |
| C7=C8 | 1.352 |
| C8-C9 | 1.450 |
| C9=C10 | 1.348 |
| C10-Si11 | 1.853 |

| angle | value (degrees) |
| --- | --- |
| C1-O2-C3 | 114.3 |
| O2-C3-O4 | 123.5 |
| O2-C3-C5 | 110.8 |
| O4-C3-C5 | 125.7 |
| C3-C5-C6 | 120.2 |
| C5-C6-C7 | 122.9 |
| C6-C7-C8 | 125.6 |
| C7-C8-C9 | 126.2 |
| C8-C9-C10 | 123.1 |
| C9-C10-Si11 | 122.9 |

COC(=O)/C=C/C=C\C=C/c1ccc(Cl)cc1:

| bond | length (Å) |
| --- | --- |
| C1-O2 | 1.431 |
| O2-C3 | 1.345 |
| C3=O4 | 1.208 |
| C3-C5 | 1.474 |
| C5=C6 | 1.343 |
| C6-C7 | 1.444 |
| C7=C8 | 1.353 |
| C8-C9 | 1.448 |
| C9=C10 | 1.349 |
| C10-C11 | 1.468 |
| C11:C12 | 1.399 |
| C12:C13 | 1.387 |
| C13:C14 | 1.389 |
| C14-Cl15 | 1.730 |
| C14:C16 | 1.388 |
| C16:C17 | 1.389 |
| C17:C11 | 1.399 |

| angle | value (degrees) |
| --- | --- |
| C1-O2-C3 | 114.2 |
| O2-C3-O4 | 123.4 |
| O2-C3-C5 | 110.9 |
| O4-C3-C5 | 125.7 |
| C3-C5-C6 | 120.1 |
| C5-C6-C7 | 123.3 |
| C6-C7-C8 | 125.4 |
| C7-C8-C9 | 125.4 |
| C8-C9-C10 | 125.9 |
| C9-C10-C11 | 127.7 |
| C10-C11-C12 | 119.0 |
| C10-C11-C17 | 122.8 |
| C12-C11-C17 | 118.2 |
| C11-C12-C13 | 121.4 |

CO/C=C/C=C/C=C/B(O)O:

| bond | length (Å) |
| --- | --- |
| C1-O2 | 1.416 |
| O2-C3 | 1.347 |
| C3=C4 | 1.345 |
| C4-C5 | 1.444 |
| C5=C6 | 1.349 |
| C6-C7 | 1.444 |
| C7=C8 | 1.349 |
| C8-B9 | 1.550 |
| B9-O10 | 1.364 |
| B9-O11 | 1.372 |

| angle | value (degrees) |
| --- | --- |
| C1-O2-C3 | 115.9 |
| O2-C3-C4 | 127.7 |
| C3-C4-C5 | 121.0 |
| C4-C5-C6 | 124.4 |
| C5-C6-C7 | 123.0 |
| C6-C7-C8 | 124.9 |
| C7-C8-B9 | 122.3 |
| C8-B9-O10 | 119.5 |
| C8-B9-O11 | 123.2 |
| O10-B9-O11 | 117.3 |

CO/C=C/C=C/C=C\C(=O)O:

| bond | length (Å) |
| --- | --- |
| C1-O2 | 1.418 |
| O2-C3 | 1.344 |
| C3=C4 | 1.345 |
| C4-C5 | 1.442 |
| C5=C6 | 1.351 |
| C6-C7 | 1.440 |
| C7=C8 | 1.350 |
| C8-C9 | 1.468 |
| C9=O10 | 1.209 |
| C9-O11 | 1.354 |

| angle | value (degrees) |
| --- | --- |
| C1-O2-C3 | 116.0 |
| O2-C3-C4 | 127.7 |
| C3-C4-C5 | 120.8 |
| C4-C5-C6 | 124.1 |
| C5-C6-C7 | 121.0 |
| C6-C7-C8 | 127.9 |
| C7-C8-C9 | 124.6 |
| C8-C9-O10 | 127.7 |
| C8-C9-O11 | 110.8 |
| O10-C9-O11 | 121.6 |